# Calculated bond dissociation enthalpy by substituent (isolated molecules, 298.15 K, ±0.4 kcal/mol)

{"substituent": "methyl", "molecule": "CCC(Cl)CF", "product": "[CH2]C + FC[CH]Cl", "bond_dissociation_enthalpy_kcal_per_mol": 89.0}
{"substituent": "H", "molecule": "CC(Cl)CF", "product": "[CH3] + FC[CH]Cl", "bond_dissociation_enthalpy_kcal_per_mol": 89.8}
{"substituent": "hydroxy", "molecule": "OCC(Cl)CF", "product": "[CH2]O + FC[CH]Cl", "bond_dissociation_enthalpy_kcal_per_mol": 86.9}
{"substituent": "acetyl", "molecule": "CC(=O)CC(Cl)CF", "product": "[CH2]C(C)=O + FC[CH]Cl", "bond_dissociation_enthalpy_kcal_per_mol": 83.2}
{"substituent": "nitro", "molecule": "O=[N+]([O-])CC(Cl)CF", "product": "[CH2][N+](=O)[O-] + FC[CH]Cl", "bond_dissociation_enthalpy_kcal_per_mol": 86.9}
{"substituent": "benzyl", "molecule": "FCC(Cl)CCc1ccccc1", "product": "FC[CH]Cl + [CH2]Cc1ccccc1", "bond_dissociation_enthalpy_kcal_per_mol": 90.6}
{"substituent": "fluoromethyl", "molecule": "FCCC(Cl)CF", "product": "[CH2]CF + FC[CH]Cl", "bond_dissociation_enthalpy_kcal_per_mol": 90.0}